A molecule relaxed and distorted, calculated positions (bohr). Atoms in the order of the SMILES, hydrogens last

## C/N=C(\CCF)c1ccc(F)cc1

0.1492 hartree higher:
atom x y z
C1 -3.241 4.546 2.191
N2 -2.392 2.143 2.125
C3 -0.618 1.444 0.753
C4 0.836 3.220 -1.042
C5 -0.301 2.817 -3.708
F6 1.205 4.736 -5.393
C7 0.516 -1.354 0.931
C8 2.119 -2.042 -0.708
C9 3.118 -4.819 -0.740
C10 1.736 -6.457 0.898
F11 2.678 -8.748 0.780
C12 -0.071 -5.395 2.589
C13 -0.934 -2.977 2.576
H14 -3.656 5.079 0.419
H15 -5.116 4.541 3.166
H16 -2.195 5.637 3.121
H17 0.567 5.200 -0.338
H18 2.860 2.625 -1.144
H19 -2.133 3.476 -3.843
H20 0.116 1.113 -4.485
H21 3.266 -1.032 -2.331
H22 4.749 -5.361 -2.029
H23 -0.715 -6.685 3.705
H24 -2.506 -2.294 3.483

Relaxed:
atom x y z
C1 -3.340 4.528 2.061
N2 -2.380 1.957 2.074
C3 -0.511 1.376 0.660
C4 0.791 3.207 -1.107
C5 -0.308 3.013 -3.746
F6 0.955 4.666 -5.341
C7 0.393 -1.288 0.722
C8 2.346 -2.142 -0.831
C9 3.145 -4.648 -0.759
C10 1.963 -6.282 0.892
F11 2.722 -8.700 0.980
C12 0.019 -5.508 2.466
C13 -0.757 -3.012 2.366
H14 -3.672 5.261 0.161
H15 -5.117 4.571 3.086
H16 -2.026 5.801 3.018
H17 0.563 5.134 -0.431
H18 2.811 2.826 -1.194
H19 -2.302 3.526 -3.764
H20 -0.101 1.114 -4.517
H21 3.280 -0.874 -2.130
H22 4.653 -5.324 -1.958
H23 -0.854 -6.852 3.732
H24 -2.270 -2.346 3.560